**Calculated vibrations (isolated molecules, harmonic)**

**COC[C@H]1C[C@H]1c1ccco1, C9H12O2**

Harmonic vibrations (cm^-1): 32, 66, 115, 128, 145, 196, 237, 297, 351, 409, 464, 531, 614, 622, 711, 748, 834, 843, 855, 885, 899, 908, 947, 968, 1020, 1028, 1048, 1065, 1087, 1114, 1133, 1160, 1176, 1181, 1198, 1211, 1237, 1249, 1259, 1291, 1372, 1400, 1422, 1455, 1483, 1500, 1507, 1510, 1523, 1547, 1644, 2980, 2992, 3019, 3046, 3138, 3147, 3151, 3177, 3241, 3257, 3269, 3289
Zero-point energy: 5.290 eV
Entropy at 298.15 K (vibrations below 60 cm^-1 counted as 60): 423.9 J/(mol K)
Rotational constants (GHz): 1.674, 0.847, 0.609

**COC[C@H]1C[C@@H]1c1ccco1, C9H12O2**

Harmonic vibrations (cm^-1): 39, 59, 78, 96, 158, 186, 233, 297, 343, 367, 443, 589, 611, 637, 711, 745, 808, 813, 874, 879, 898, 904, 940, 975, 1014, 1033, 1076, 1086, 1107, 1112, 1115, 1145, 1169, 1176, 1190, 1221, 1235, 1241, 1261, 1280, 1350, 1410, 1422, 1448, 1482, 1500, 1508, 1513, 1529, 1555, 1648, 2969, 2996, 3002, 3052, 3141, 3155, 3168, 3179, 3251, 3258, 3269, 3291
Zero-point energy: 5.284 eV
Entropy at 298.15 K (vibrations below 60 cm^-1 counted as 60): 431.0 J/(mol K)
Rotational constants (GHz): 3.327, 0.507, 0.469

**CSC[C@H](C=O)c1ccc([N+](=O)[O-])cc1, C10H11NO3S**

Harmonic vibrations (cm^-1): 29, 35, 43, 58, 62, 98, 121, 164, 180, 194, 223, 263, 278, 330, 388, 417, 447, 528, 535, 616, 640, 656, 706, 745, 763, 771, 840, 852, 868, 870, 878, 945, 978, 985, 994, 998, 1031, 1036, 1090, 1121, 1134, 1176, 1200, 1218, 1249, 1297, 1338, 1345, 1353, 1363, 1386, 1414, 1450, 1476, 1484, 1491, 1534, 1587, 1649, 1656, 1776, 2940, 3029, 3044, 3052, 3106, 3131, 3149, 3180, 3191, 3235, 3236
Zero-point energy: 5.371 eV
Entropy at 298.15 K (vibrations below 60 cm^-1 counted as 60): 525.1 J/(mol K)
Rotational constants (GHz): 0.871, 0.277, 0.240